Bond strengths (computed, isolated molecules, 298.15 K, from a machine-learned potential, ±1.8 kJ/mol)

C=CC(=C)CC:

bond	radicals formed	bond dissociation enthalpy (kJ/mol)
C-C	vinyl radical, [CH]=C + C=[C]CC	471.0
C-H	[CH]=C(C=C)CC + hydrogen atom, [H]	470.1
C-H	[CH]=CC(=C)CC + hydrogen atom, [H]	464.4
C-H	C=[C]C(=C)CC + hydrogen atom, [H]	427.4
C-H	[CH2]CC(=C)C=C + hydrogen atom, [H]	424.7
C-C	C=[C]C=C + ethyl radical, [CH2]C	379.9
C-H	C=CC(=C)[CH]C + hydrogen atom, [H]	367.2
C-C	[CH2]C(=C)C=C + methyl radical, [CH3]	326.3

C=CC(=C)CC#N:

bond	radicals formed	bond dissociation enthalpy (kJ/mol)
C-C	vinyl radical, [CH]=C + C=[C]CC#N	481.8
C-H	[CH]=C(C=C)CC#N + hydrogen atom, [H]	473.7
C-H	[CH]=CC(=C)CC#N + hydrogen atom, [H]	463.8
C-C	[CH2]C(=C)C=C + [C]#N	456.2
C-H	C=[C]C(=C)CC#N + hydrogen atom, [H]	433.3
C-C	C=[C]C=C + [CH2]C#N	354.9
C-H	C=CC(=C)[CH]C#N + hydrogen atom, [H]	353.4

C=CC(=C)CC(C)=O:

bond	radicals formed	bond dissociation enthalpy (kJ/mol)
C-C	vinyl radical, [CH]=C + C=[C]CC(C)=O	477.1
C-H	[CH]=C(C=C)CC(C)=O + hydrogen atom, [H]	471.4
C-H	[CH]=CC(=C)CC(C)=O + hydrogen atom, [H]	467.9
C-H	C=[C]C(=C)CC(C)=O + hydrogen atom, [H]	430.3
C-H	[CH2]C(=O)CC(=C)C=C + hydrogen atom, [H]	402.9
C-H	C=CC(=C)[CH]C(C)=O + hydrogen atom, [H]	362.2
C-C	C=[C]C=C + [CH2]C(C)=O	360.6
C-C	C=CC(=C)C[C]=O + methyl radical, [CH3]	357.3
C-C	[CH2]C(=C)C=C + acetyl radical, C[C]=O	302.3

C=CC(=C)CF:

bond	radicals formed	bond dissociation enthalpy (kJ/mol)
C-C	vinyl radical, [CH]=C + C=[C]CF	478.2
C-H	[CH]=C(C=C)CF + hydrogen atom, [H]	473.7
C-H	[CH]=CC(=C)CF + hydrogen atom, [H]	463.0
C-H	C=[C]C(=C)CF + hydrogen atom, [H]	429.6
C-F	[CH2]C(=C)C=C + fluorine atom, [F]	418.4
C-C	C=[C]C=C + [CH2]F	387.0
C-H	C=CC(=C)[CH]F + hydrogen atom, [H]	365.3

C=CC(=C)CO:

bond	radicals formed	bond dissociation enthalpy (kJ/mol)
C-C	vinyl radical, [CH]=C + C=[C]CO	475.2
C-H	[CH]=C(C=C)CO + hydrogen atom, [H]	470.4
C-H	[CH]=CC(=C)CO + hydrogen atom, [H]	463.1
O-H	C=CC(=C)C[O] + hydrogen atom, [H]	439.2
C-H	C=[C]C(=C)CO + hydrogen atom, [H]	426.8
C-C	C=[C]C=C + [CH2]O	367.2
C-H	C=CC(=C)[CH]O + hydrogen atom, [H]	347.6
C-O	[CH2]C(=C)C=C + hydroxyl radical, [OH]	342.4

C=CC(=C)N:

bond	radicals formed	bond dissociation enthalpy (kJ/mol)
C-H	[CH]=C(N)C=C + hydrogen atom, [H]	476.8
C-C	vinyl radical, [CH]=C + C=[C]N	470.2
C-H	[CH]=CC(=C)N + hydrogen atom, [H]	464.0
C-H	C=[C]C(=C)N + hydrogen atom, [H]	439.9
C-N	C=[C]C=C + amino radical, [NH2]	391.0
N-H	C=CC(=C)[NH] + hydrogen atom, [H]	379.7

C=CC(=C)NC(C)=O:

bond	radicals formed	bond dissociation enthalpy (kJ/mol)
C-H	[CH]=C(C=C)NC(C)=O + hydrogen atom, [H]	474.1
C-C	vinyl radical, [CH]=C + C=[C]NC(C)=O	467.3
C-H	[CH]=CC(=C)NC(C)=O + hydrogen atom, [H]	458.8
C-H	C=[C]C(=C)NC(C)=O + hydrogen atom, [H]	438.8
C-N	C=[C]C=C + CC([NH])=O	411.4
C-H	[CH2]C(=O)NC(=C)C=C + hydrogen atom, [H]	409.6
N-H	C=CC(=C)[N]C(C)=O + hydrogen atom, [H]	400.7
C-C	C=CC(=C)N[C]=O + methyl radical, [CH3]	367.2
C-N	C=CC(=C)[NH] + acetyl radical, C[C]=O	343.4

C=CC(=C)Oc1ccccc1:

bond	radicals formed	bond dissociation enthalpy (kJ/mol)
C-H	[CH]=C(C=C)Oc1ccccc1 + hydrogen atom, [H]	480.0
C-H	C=CC(=C)Oc1[c]cccc1 + hydrogen atom, [H]	478.3
C-C	vinyl radical, [CH]=C + C=[C]Oc1ccccc1	478.0
C-H	C=CC(=C)Oc1cc[c]cc1 + hydrogen atom, [H]	474.2
C-H	C=CC(=C)Oc1c[c]ccc1 + hydrogen atom, [H]	471.7
C-H	[CH]=CC(=C)Oc1ccccc1 + hydrogen atom, [H]	470.5
C-H	C=[C]C(=C)Oc1ccccc1 + hydrogen atom, [H]	442.5
C-O	C=CC(=C)[O] + phenyl radical, [c]1ccccc1	333.1
C-O	C=[C]C=C + phenoxy radical, [O]c1ccccc1	297.6